Reaction enthalpies from bond strengths (calculated, gas phase, 298.15 K, bond dissociation enthalpies in kJ/mol, machine-learned potential, ±2 kJ/mol)

NC(S)C(=O)NCCO + S → OCS + CNC(=O)C(N)S: ΔH 27.5 kJ/mol
  broken: C-C in NC(S)C(=O)NCCO 342.5, S-H in S 380.5
  formed: C-S in OCS 304.6, C-H in CNC(=O)C(N)S 390.9

CC(=O)Oc1ccnc(CO)c1 + C → CCO + CC(=O)Oc1ccncc1: ΔH 34.5 kJ/mol
  broken: C-C in CC(=O)Oc1ccnc(CO)c1 410.7, C-H in C 438.0
  formed: C-C in CCO 363.9, C-H in CC(=O)Oc1ccncc1 450.3

O=C(O)CNS(=O)(=O)CC(=O)O + C → CC(=O)CS(=O)(=O)NCC(=O)O + O: ΔH 36.9 kJ/mol
  broken: C-O in O=C(O)CNS(=O)(=O)CC(=O)O 456.4, C-H in C 438.0
  formed: C-C in CC(=O)CS(=O)(=O)NCC(=O)O 361.1, O-H in O 496.4

O=C1CCC([N+](=O)[O-])CC1 + [H][H] → O=C1CCCCC1 + O=[NH+][O-]: ΔH -18.6 kJ/mol
  broken: C-N in O=C1CCC([N+](=O)[O-])CC1 256.7, H-H in [H][H] 435.4
  formed: C-H in O=C1CCCCC1 416.2, N-H in O=[NH+][O-] 294.5

CC(=O)Oc1c[nH]c2cc(C(C)=O)ccc12 + C → CC + CC(=O)c1ccc2c(OC=O)c[nH]c2c1: ΔH 42.3 kJ/mol
  broken: C-C in CC(=O)Oc1c[nH]c2cc(C(C)=O)ccc12 398.3, C-H in C 438.0
  formed: C-C in CC 376.5, C-H in CC(=O)c1ccc2c(OC=O)c[nH]c2c1 417.5

O=C=CC(F)(F)F + Cl → O=C=CC(F)(F)Cl + F: ΔH 35.3 kJ/mol
  broken: C-F in O=C=CC(F)(F)F 510.9, Cl-H in Cl 431.1
  formed: C-Cl in O=C=CC(F)(F)Cl 336.4, F-H in F 570.3